## Reaction enthalpies from bond strengths (computed, isolated molecules, 298.15 K, bond dissociation enthalpies in kJ/mol, ±3 kJ/mol)

O=C1CCC(Cc2ccccc2)CC1Cl + F (hydrogen fluoride) -> O=C1CCC(Cc2ccccc2)CC1F + Cl (hydrogen chloride)
Broken: C-Cl in O=C1CCC(Cc2ccccc2)CC1Cl 313.9, F-H in F (hydrogen fluoride) 570.3
Formed: C-F in O=C1CCC(Cc2ccccc2)CC1F 431.0, Cl-H in Cl (hydrogen chloride) 431.1
ΔH = 884.2 - 862.1 = 22.1 kJ/mol